Electron affinities of radicals, calculated (gas phase, 298.15 K, machine-learned potential, ±2 kJ/mol)

radical: anion | electron affinity (kJ/mol)
Nc1cccc(O[CH]C(=O)O)c1: Nc1cccc(O[CH-]C(=O)O)c1 | 174
[NH]c1cccc(OCCO)c1: [NH-]c1cccc(OCCO)c1 | 176
[NH]c1cccc(OCC(=O)O)c1: [NH-]c1cccc(OCC(=O)O)c1 | 202
Nc1cccc(OCC[O])c1: Nc1cccc(OCC[O-])c1 | 226
Nc1cccc(OCC([O])=O)c1: Nc1cccc(OCC(=O)[O-])c1 | 371